**Conformers of NCCC(=O)Cc1cccc(OC(F)(F)F)c1[N+](=O)[O-], computed (gas phase, atoms numbered as in the SMILES, hydrogens last, machine-learned potential, ±0.4 kJ/mol)**

{"conformer": "1", "shape": "H21-N1-C2-C3 -75°; N1-C2-C3-C4 65°; C2-C3-C4-O5 7°; C3-C4-C6-C7 -152°; C4-C6-C7-C8 -90°", "delta_e_kj_per_mol": 0.00}
{"conformer": "2", "shape": "H21-N1-C2-C3 168°; N1-C2-C3-C4 64°; C2-C3-C4-O5 10°; C3-C4-C6-C7 -166°; C4-C6-C7-C8 -125°", "delta_e_kj_per_mol": 1.11}
{"conformer": "3", "shape": "H21-N1-C2-C3 -72°; N1-C2-C3-C4 -64°; C2-C3-C4-O5 -86°; C3-C4-C6-C7 67°; C4-C6-C7-C8 70°", "delta_e_kj_per_mol": 4.35}
{"conformer": "4", "shape": "H21-N1-C2-C3 -178°; N1-C2-C3-C4 -51°; C2-C3-C4-O5 129°; C3-C4-C6-C7 -151°; C4-C6-C7-C8 -87°", "delta_e_kj_per_mol": 4.69}
{"conformer": "5", "shape": "H21-N1-C2-C3 -76°; N1-C2-C3-C4 64°; C2-C3-C4-O5 6°; C3-C4-C6-C7 78°; C4-C6-C7-C8 64°", "delta_e_kj_per_mol": 4.99}